Geometry (calculated, isolated molecules, Å, at the energy minimum):

25
C10H12N2S
H 0.312 -1.792 0.860
H -1.854 -0.037 -2.396
C -2.231 -2.514 -2.686
C -1.224 0.046 -1.526
N -1.514 3.396 -2.463
C 0.424 0.361 0.758
C -0.812 -1.062 -0.794
H 2.451 1.715 3.015
H 2.507 -1.154 1.753
C 0.005 -0.905 0.327
C -0.788 1.305 -1.109
H 1.173 2.589 2.190
H -2.513 -3.520 -2.987
H -1.644 -2.057 -3.480
H 2.572 2.006 1.270
H -3.131 -1.935 -2.496
H 2.379 -0.375 3.340
C 0.025 1.480 0.004
H 1.071 -1.391 2.763
H 0.334 2.477 0.269
C 1.884 1.771 2.090
S -1.255 -2.715 -1.192
C -1.189 2.463 -1.859
C 1.822 -0.666 2.455
N 1.194 0.512 1.894
SMILES: CSc1cc(C#N)cc(N(C)C)c1

31
C12H16O2S
H 0.938 2.256 2.163
H 4.521 -0.218 1.420
H 0.033 -0.355 -3.151
C -0.233 -0.421 -0.416
O 3.270 1.434 2.296
S -1.964 2.656 1.481
C 0.582 1.530 1.449
H -0.981 -3.009 0.089
H 0.654 -3.026 -0.573
H -0.687 -3.648 -1.534
C -0.723 1.515 0.985
C 2.865 0.620 1.505
H -2.143 0.550 -0.288
C -0.641 -1.489 -1.425
H 1.267 -1.425 -2.483
H -0.716 3.176 3.480
H -2.352 -2.169 -2.531
C 1.084 -0.394 0.061
H -0.068 -2.100 -3.418
C -1.074 3.727 2.614
H -0.246 4.225 2.115
C 1.479 0.568 0.979
H -2.345 -0.427 -2.272
C -0.395 -2.876 -0.821
C -2.115 -1.387 -1.810
C -1.118 0.538 0.056
O 3.658 -0.353 1.009
H -2.765 -1.521 -0.945
H -1.794 4.474 2.938
H 1.807 -1.120 -0.278
C 0.203 -1.330 -2.694
SMILES: CSc1cc(C(=O)O)cc(C(C)(C)C)c1

26
C11H12O2S
C 1.459 -2.158 0.860
C -3.220 2.138 0.744
C -0.498 -0.572 1.023
C 0.435 0.807 -1.227
H 2.037 -0.650 -1.204
H -0.884 -1.080 1.894
H 2.794 1.495 -3.997
H 1.653 -3.734 2.265
H -3.533 1.978 -0.288
H -2.596 3.031 0.765
C 1.129 -0.292 -0.742
C -2.452 0.947 1.256
H -1.277 2.072 -0.960
H -4.092 2.286 1.372
O 2.475 -2.484 0.280
H 0.921 -2.256 2.934
H -0.034 -3.303 1.895
S 0.921 1.751 -2.626
C 0.970 -2.915 2.067
H 3.193 0.993 -2.344
O -2.827 0.330 2.232
C 0.662 -0.982 0.384
C -1.204 0.534 0.539
C 2.442 0.942 -3.129
H 2.263 -0.092 -3.414
C -0.739 1.215 -0.577
SMILES: CSc1cc(C(C)=O)cc(C(C)=O)c1